Enthalpies of isomers, calculated (gas phase, 298.15 K, ±1.2 kJ/mol):

C15H14O2S

| isomer | ΔH relative to the lowest isomer listed (kJ/mol) |
| --- | --- |
| O=C(/C=C(\O)Cc1ccccc1)Cc1cccs1 | 0.0 |
| O=C(/C=C(/O)Cc1ccccc1)Cc1cccs1 | 42.0 |

C7H13FO3

| isomer | ΔH relative to the lowest isomer listed (kJ/mol) |
| --- | --- |
| CCO[C@@H]1OC[C@H](OC)[C@H]1F | 0.0 |
| CCO[C@@H]1OC[C@@H](OC)[C@H]1F | 5.2 |
| CCO[C@@H]1OC[C@@H](OC)[C@@H]1F | 5.2 |
| CCO[C@@H]1OC[C@H](OC)[C@@H]1F | 18.1 |

C11H19N5O2S

| isomer | ΔH relative to the lowest isomer listed (kJ/mol) |
| --- | --- |
| CC(=O)N(c1cnnc(N)c1)[C@@H](S)C[C@H](CN)CO | 0.0 |
| CC(=O)N(c1cnnc(N)c1)[C@@H](S)C[C@@H](CN)CO | 16.4 |

C16H30BNO4

| isomer | ΔH relative to the lowest isomer listed (kJ/mol) |
| --- | --- |
| OB(O)CCO[C@@H]1OC[C@@]2(CC[C@H]3CCCCCN3)CC[C@@H]12 | 0.0 |
| OB(O)CCO[C@@H]1OC[C@@]2(CC[C@@H]3CCCCCN3)CC[C@@H]12 | 0.5 |